Calculated bonds broken and formed (gas phase, 298.15 K, bond dissociation enthalpies in kJ/mol, ±2 kJ/mol)

CCc1ccc(OC)s1 + water (O) -> COc1ccc(O)s1 + ethane (CC); broken C-C in CCc1ccc(OC)s1 449.2, O-H in water (O) 496.4; formed C-O in COc1ccc(O)s1 459.5, C-H in ethane (CC) 422.8; ΔH 945.6 - 882.3 = 63.3 kJ/mol

O=C(c1cccc2nnoc12)N(C=NO)c1ccccc1 + hydrogen ([H][H]) -> O=CN(C=NO)c1ccccc1 + c1ccc2onnc2c1; broken C-C in O=C(c1cccc2nnoc12)N(C=NO)c1ccccc1 430.1, H-H in hydrogen ([H][H]) 435.4; formed C-H in O=CN(C=NO)c1ccccc1 402.3, C-H in c1ccc2onnc2c1 483.8; ΔH 865.5 - 886.1 = -20.6 kJ/mol

COCC(=O)OCBr + methane (C) -> bromomethane (CBr) + COCC(=O)OC; broken Br-C in COCC(=O)OCBr 281.9, C-H in methane (C) 438.0; formed Br-C in bromomethane (CBr) 293.5, C-H in COCC(=O)OC 416.4; ΔH 719.9 - 709.9 = 10.0 kJ/mol

Oc1ccccc1S + methane (C) -> CSc1ccccc1O + hydrogen ([H][H]); broken S-H in Oc1ccccc1S 317.7, C-H in methane (C) 438.0; formed S-C in CSc1ccccc1O 264.3, H-H in hydrogen ([H][H]) 435.4; ΔH 755.7 - 699.7 = 56.0 kJ/mol

C#CCC(OC)(OC)C(F)F + hydrogen bromide (Br) -> bromoacetylene (C#CBr) + COC(C)(OC)C(F)F; broken C-C in C#CCC(OC)(OC)C(F)F 525.8, Br-H in hydrogen bromide (Br) 364.7; formed C-Br in bromoacetylene (C#CBr) 398.6, C-H in COC(C)(OC)C(F)F 434.1; ΔH 890.5 - 832.7 = 57.8 kJ/mol